**Bond dissociation enthalpies, calculated (isolated molecules, 298.15 K, from a machine-learned potential, ±0.4 kcal/mol)**

C#CCOCN(C)C

{"bond": "C-O", "radicals_formed": "C#C[CH2] + CN(C)C[O]", "bond_dissociation_enthalpy_kcal_per_mol": 71.7}
{"bond": "C-N", "radicals_formed": "C#CCOC[N]C + methyl radical, [CH3]", "bond_dissociation_enthalpy_kcal_per_mol": 79.7}
{"bond": "C-N", "radicals_formed": "C#CCO[CH2] + C[N]C", "bond_dissociation_enthalpy_kcal_per_mol": 81.4}
{"bond": "C-O", "radicals_formed": "C#CC[O] + [CH2]N(C)C", "bond_dissociation_enthalpy_kcal_per_mol": 82.8}
{"bond": "C-H", "radicals_formed": "C#C[CH]OCN(C)C + hydrogen atom, [H]", "bond_dissociation_enthalpy_kcal_per_mol": 85.1}
{"bond": "C-H", "radicals_formed": "C#CCOCN([CH2])C + hydrogen atom, [H]", "bond_dissociation_enthalpy_kcal_per_mol": 92.5}
{"bond": "C-H", "radicals_formed": "C#CCO[CH]N(C)C + hydrogen atom, [H]", "bond_dissociation_enthalpy_kcal_per_mol": 94.0}
{"bond": "C-C", "radicals_formed": "[C]#C + [CH2]OCN(C)C", "bond_dissociation_enthalpy_kcal_per_mol": 119.2}
{"bond": "C-H", "radicals_formed": "[C]#CCOCN(C)C + hydrogen atom, [H]", "bond_dissociation_enthalpy_kcal_per_mol": 132.7}

C#CCOCO

{"bond": "C-O", "radicals_formed": "C#C[CH2] + [O]CO", "bond_dissociation_enthalpy_kcal_per_mol": 71.2}
{"bond": "C-H", "radicals_formed": "C#C[CH]OCO + hydrogen atom, [H]", "bond_dissociation_enthalpy_kcal_per_mol": 84.6}
{"bond": "C-O", "radicals_formed": "C#CC[O] + [CH2]O", "bond_dissociation_enthalpy_kcal_per_mol": 90.6}
{"bond": "C-H", "radicals_formed": "C#CCO[CH]O + hydrogen atom, [H]", "bond_dissociation_enthalpy_kcal_per_mol": 97.0}
{"bond": "C-O", "radicals_formed": "C#CCO[CH2] + hydroxyl radical, [OH]", "bond_dissociation_enthalpy_kcal_per_mol": 98.6}
{"bond": "O-H", "radicals_formed": "C#CCOC[O] + hydrogen atom, [H]", "bond_dissociation_enthalpy_kcal_per_mol": 104.9}
{"bond": "C-C", "radicals_formed": "[C]#C + [CH2]OCO", "bond_dissociation_enthalpy_kcal_per_mol": 120.2}
{"bond": "C-H", "radicals_formed": "[C]#CCOCO + hydrogen atom, [H]", "bond_dissociation_enthalpy_kcal_per_mol": 133.1}

C#CCOCS

{"bond": "C-O", "radicals_formed": "C#C[CH2] + [O]CS", "bond_dissociation_enthalpy_kcal_per_mol": 72.6}
{"bond": "C-S", "radicals_formed": "C#CCO[CH2] + sulfanyl radical, [SH]", "bond_dissociation_enthalpy_kcal_per_mol": 73.6}
{"bond": "C-O", "radicals_formed": "C#CC[O] + [CH2]S", "bond_dissociation_enthalpy_kcal_per_mol": 81.8}
{"bond": "C-H", "radicals_formed": "C#C[CH]OCS + hydrogen atom, [H]", "bond_dissociation_enthalpy_kcal_per_mol": 85.1}
{"bond": "S-H", "radicals_formed": "C#CCOC[S] + hydrogen atom, [H]", "bond_dissociation_enthalpy_kcal_per_mol": 87.2}
{"bond": "C-H", "radicals_formed": "C#CCO[CH]S + hydrogen atom, [H]", "bond_dissociation_enthalpy_kcal_per_mol": 95.1}
{"bond": "C-C", "radicals_formed": "[C]#C + [CH2]OCS", "bond_dissociation_enthalpy_kcal_per_mol": 120.6}
{"bond": "C-H", "radicals_formed": "[C]#CCOCS + hydrogen atom, [H]", "bond_dissociation_enthalpy_kcal_per_mol": 133.1}